## Calculated enthalpies of isomers of C8H11BN2O6S (gas phase, 298.15 K, machine-learned potential, ±1.2 kJ/mol)

isomer,enthalpy above the lowest of these (kJ/mol)
C[C@@]1(C(=O)O)C[C@H](Oc2cnno2)S[C@@H]1B(O)O,0
C[C@@]1(C(=O)O)C[C@@H](Oc2cnno2)S[C@@H]1B(O)O,3
C[C@@]1(C(=O)O)C[C@@H](Oc2cnno2)S[C@H]1B(O)O,9
C[C@@]1(C(=O)O)C[C@H](Oc2cnno2)S[C@H]1B(O)O,12